Bonds broken and formed (calculated, isolated molecules, 298.15 K, bond dissociation enthalpies in kJ/mol, ±2 kJ/mol):

NCc1cscc1C(=O)O + methane (C) → Cc1cscc1C(=O)O + methylamine (CN): ΔH 22 kJ/mol
  broken: C-C in NCc1cscc1C(=O)O 423, C-H in methane (C) 438
  formed: C-C in Cc1cscc1C(=O)O 451, C-H in methylamine (CN) 388

COCC(=O)OCO + methane (C) → COCC(C)=O + OCO: ΔH 55 kJ/mol
  broken: C-O in COCC(=O)OCO 410, C-H in methane (C) 438
  formed: C-C in COCC(C)=O 354, O-H in OCO 439

COC(=O)OCC=O + water (O) → O=CCOC(=O)O + methanol (CO): ΔH 20 kJ/mol
  broken: C-O in COC(=O)OCC=O 435, O-H in water (O) 496
  formed: C-O in O=CCOC(=O)O 473, O-H in methanol (CO) 438